# Computed enthalpies of isomers (isolated molecules, 298.15 K)

## C11H14Si (±0.5 kcal/mol)

isomer: enthalpy above the lowest of these (kcal/mol)
- [SiH3]C=C=CCCc1ccccc1: 26.9
- [SiH3][C@H]1C[C@@H]1/C=C/c1ccccc1: 21.6
- CC#C[SiH2]Cc1ccc(C)cc1: 11.1
- C#Cc1cccc([Si](C)(C)C)c1: 0.0

## C9H14F3NS (±0.6 kcal/mol)

- FC(F)(F)N1CCCC[C@H]2CCS[C@H]21: 2.2
- C[C@]12CSCC[C@H]1NC[C@H]2C(F)(F)F: 0.0

## C8H15N (±0.19 kcal/mol)

- C[C@H]1C[C@@H]2CCNC[C@H]21: 8.6
- C[C@H]1C[C@H]2CCNC[C@@H]21: 6.8
- C[C@H]1C[C@H]2CCNC[C@H]21: 2.2
- C[C@H]1C[C@@H]2CCNC[C@@H]21: 0.0

## C10H14O2 (±0.2 kcal/mol)

- CC(=O)C[C@H]1CCC=C[C@H]1C=O: 0.6
- CC(=O)C[C@H]1CCC=C[C@@H]1C=O: 0.0

## C10H18O2Si (±0.6 kcal/mol)

- CC(=O)O/C=C\[C@H]1C[C@@H]1[Si](C)(C)C: 6.5
- CC(=O)O/C(=C\[Si](C)(C)C)C1CC1: 6.0
- C[Si](C)(C)/C=C/[C@H]1C[C@H]1CC(=O)O: 0.0

## C9H15NO2 (±0.2 kcal/mol)

- NC[C@H]1CCC=C[C@@H]1CC(=O)O: 1.2
- NC[C@H]1CCC=C[C@H]1CC(=O)O: 0.0

## C11H10O2S (±0.6 kcal/mol)

- C#CCC(=O)O[C@H](C=C)c1cccs1: 19.1
- C#CC[C@H]1C(=O)OC[C@@H]1c1cccs1: 0.0

## C9H9ClN2 (±0.5 kcal/mol)

- Nc1ccc(/C=C/C=N/Cl)cc1: 28.3
- Clc1ccc([C@H]2CCN=N2)cc1: 22.5
- ClC/N=C/C=C\c1ccncc1: 22.3
- N#Cc1ccc([C@H](Cl)CN)cc1: 0.0